# Acidities (calculated, gas phase, 298.15 K, ±0.02 eV)

## COCCCCCN

ion formed: atom, deprotonation enthalpy (eV)
COCCCCC[NH-]: N, 17.116

## COCC(=O)OCS

COCC(=O)OC[S-]: S, 14.906
CO[CH-]C(=O)OCS: C, 15.744